Computed effects of one substituent (isolated molecules, 298.15 K, ±0.03 eV)

Addition of hydrogen cyanide to the carbonyl group with C#N:

substituent	molecule	product	reaction enthalpy (eV)
carboxy	C=CCC(=O)CC(=O)O	C=CCC(O)(C#N)CC(=O)O	-0.628
dimethylamino	C=CCC(=O)CN(C)C	C=CCC(O)(C#N)CN(C)C	-0.618
methoxycarbonyl	C=CCC(=O)CC(=O)OC	C=CCC(O)(C#N)CC(=O)OC	-0.617
methoxy	C=CCC(=O)COC	C=CCC(O)(C#N)COC	-0.610
carbamoyl	C=CCC(=O)CC(N)=O	C=CCC(O)(C#N)CC(N)=O	-0.601
vinyl	C=CCC(=O)CC=C	C=CCC(O)(C#N)CC=C	-0.580
methylsulfonyl	C=CCC(=O)CS(C)(=O)=O	C=CCC(O)(C#N)CS(C)(=O)=O	-0.528
trifluoromethyl	C=CCC(=O)CC(F)(F)F	C=CCC(O)(C#N)CC(F)(F)F	-0.502

Bond dissociation enthalpy:

substituent	molecule	product	bond dissociation enthalpy (eV)
vinyl	C=CC(NC(=O)c1ccccc1)C(C)(C)C	C=C[CH]C(C)(C)C + [NH]C(=O)c1ccccc1	3.472
ethynyl	C#CC(NC(=O)c1ccccc1)C(C)(C)C	C#C[CH]C(C)(C)C + [NH]C(=O)c1ccccc1	3.608
tert-butyl	CC(C)(C)C(NC(=O)c1ccccc1)C(C)(C)C	CC(C)(C)[CH]C(C)(C)C + [NH]C(=O)c1ccccc1	3.957
acetamido	CC(=O)NC(NC(=O)c1ccccc1)C(C)(C)C	CC(=O)N[CH]C(C)(C)C + [NH]C(=O)c1ccccc1	4.003
isopropyl	CC(C)C(NC(=O)c1ccccc1)C(C)(C)C	CC(C)[CH]C(C)(C)C + [NH]C(=O)c1ccccc1	4.017
ethyl	CCC(NC(=O)c1ccccc1)C(C)(C)C	CC[CH]C(C)(C)C + [NH]C(=O)c1ccccc1	4.124
methylsulfonyl	CC(C)(C)C(NC(=O)c1ccccc1)S(C)(=O)=O	CC(C)(C)[CH]S(C)(=O)=O + [NH]C(=O)c1ccccc1	4.150
methoxy	COC(NC(=O)c1ccccc1)C(C)(C)C	CO[CH]C(C)(C)C + [NH]C(=O)c1ccccc1	4.160

Proton affinity:

substituent	molecule	product	proton affinity (eV)
cyano	N#CCC(=O)Nc1cccc(C#N)c1	N#CCC(=[OH+])Nc1cccc(C#N)c1	8.389
carboxy	N#CCC(=O)Nc1cccc(C(=O)O)c1	N#CCC(=[OH+])Nc1cccc(C(=O)O)c1	8.638
amino	N#CCC(=O)Nc1cccc(N)c1	N#CCC(=[OH+])Nc1cccc(N)c1	8.796
aminomethyl	N#CCC(=O)Nc1cccc(CN)c1	N#CCC(=[OH+])Nc1cccc(CN)c1	8.893
methyl	Cc1cccc(NC(=O)CC#N)c1	Cc1cccc(NC(=[OH+])CC#N)c1	8.921
cyclopropyl	N#CCC(=O)Nc1cccc(C2CC2)c1	N#CCC(=[OH+])Nc1cccc(C2CC2)c1	8.941
tert-butyl	CC(C)(C)c1cccc(NC(=O)CC#N)c1	CC(C)(C)c1cccc(NC(=[OH+])CC#N)c1	8.972
acetamido	CC(=O)Nc1cccc(NC(=O)CC#N)c1	CC(=O)Nc1cccc(NC(=[OH+])CC#N)c1	8.985